## Computed bond dissociation enthalpy by substituent (isolated molecules, 298.15 K, ±2 kJ/mol)

substituent: molecule | product | bond dissociation enthalpy (kJ/mol)
ethyl: CCc1cncc(CO)c1 | CCc1cn[c]c(CO)c1 + [H] | 448.2
formyl: O=Cc1cncc(CO)c1 | O=Cc1cn[c]c(CO)c1 + [H] | 448.7
phenyl: OCc1cncc(-c2ccccc2)c1 | OCc1[c]ncc(-c2ccccc2)c1 + [H] | 448.8
bromo: OCc1cncc(Br)c1 | OCc1[c]ncc(Br)c1 + [H] | 449.8
acetoxy: CC(=O)Oc1cncc(CO)c1 | CC(=O)Oc1cn[c]c(CO)c1 + [H] | 450.0

carboxy: O=C(O)CC(F)Br | O=C(O)C[CH]F + [Br] | 292.9
H: CC(F)Br | C[CH]F + [Br] | 293.8
4-fluorophenyl: Fc1ccc(CC(F)Br)cc1 | F[CH]Cc1ccc(F)cc1 + [Br] | 295.9
allyl: C=CCCC(F)Br | C=CCC[CH]F + [Br] | 298.3
hydroxy: OCC(F)Br | OC[CH]F + [Br] | 298.3